Reaction energies, calculated (isolated molecules, 298.15 K, machine-learned potential, ±0.04 eV)

reaction                                                                   ΔH (eV)
OCc1cc(O)cc2c1CCC2 + O[N+](=O)[O-] ⇌ O=[N+]([O-])c1c(O)cc(CO)c2c1CCC2 + O  -1.449
OCc1cc(O)cc2c1CCC2 + O[N+](=O)[O-] ⇌ O=[N+]([O-])c1c(O)cc2c(c1CO)CCC2 + O  -1.407
CS(=O)CC(=O)Cc1ccc(C#N)cc1 + ClCl ⇌ CS(=O)CC(=O)Cc1ccc(C#N)cc1Cl + Cl      -1.237
CS(=O)CC(=O)Cc1ccc(C#N)cc1 + C ⇌ C#N + Cc1ccc(CC(=O)CS(C)=O)cc1            0.443
CCCNC(=O)C(N)Cc1ccccc1 + ClCl ⇌ CCCNC(=O)C(N)C(Cl)c1ccccc1 + Cl            -1.248
CCCNC(=O)C(N)Cc1ccccc1 + ClCl ⇌ CCCNC(=O)C(N)Cc1ccccc1Cl + Cl              -1.208